**Isomers (computed, isolated molecules, 298.15 K)**

**C6H10O4S (±0.5 kcal/mol)**

isomer: enthalpy above the lowest of these (kcal/mol)
COCCC(=S)OCC(=O)O: 4.7
COCSC(=O)COC(C)=O: 0.0

**C11H19O2P (±0.6 kcal/mol)**

C=C[C@@H](OC/C=C/CC(C)=O)P(C)C: 19.1
C=C[C@@H](OC(=O)CC1CCC1)P(C)C: 4.9
CCO[C@@H](CC)c1cocc1P(C)C: 0.0

**C4H7BrN2O3 (±0.5 kcal/mol)**

O/N=C\[C@@H]1O[C@@H](Br)[C@@H]1NO: 114.5
O=[N+]([O-])[C@@H]1CN(Br)CCO1: 110.4
CN(C[N+](=O)[O-])C(=O)CBr: 74.3
NC(=O)[C@@H](N)C(=O)OCBr: 0.0

**C8H7N3O4 (±0.2 kcal/mol)**

O=[N+]([O-])c1ccc([C@@H]2N[C@@H]2[N+](=O)[O-])cc1: 3.3
O=[N+]([O-])c1ccc([C@@H]2N[C@H]2[N+](=O)[O-])cc1: 0.0

**C9H11NO2 (±0.5 kcal/mol)**

OC[C@@H]1C[N@@]1Oc1ccccc1: 57.8
CC(=O)C[N@@]1C[C@@H]1c1ccco1: 37.2
COc1ccc(N2C[C@@H]2O)cc1: 31.0
CC(=O)O/C(=C\CC#N)C1CC1: 21.3
CC(=O)O/C=C\[C@@H]1C[C@@H]1CC#N: 20.1
N#CC/C=C(/CC(=O)O)C1CC1: 14.6
N#CC[C@@H]1COC(=O)[C@H]1C1CC1: 8.9
C=C(C)[C@@H]1C(=O)OC[C@H]1CC#N: 0.0

**C4H7NO3 (±0.4 kcal/mol)**

C/C=C/CO[N+](=O)[O-]: 131.7
O=[N+]([O-])CC[C@@H]1CO1: 118.5
O=CCCC[N+](=O)[O-]: 95.2
CC(=O)CC[N+](=O)[O-]: 88.4
CO/C=N/OC(C)=O: 69.9
C/N=C(\O)CC(=O)O: 20.6
NC(=O)CCOC=O: 16.0
NC(=O)CCC(=O)O: 0.0

**C6H9FO (±0.18 kcal/mol)**

C=CCOC/C=C\F: 0.4
C=CCOC/C=C/F: 0.0

**C9H14BrNO3 (±0.2 kcal/mol)**

C[C@@]1(/C=N\O)[C@@]2(Br)CCOC[C@]12CO: 40.5
C[C@@]1(/C=N/O)[C@]2(Br)CCOC[C@@]12CO: 40.0
C[C@@]1(/C=N/O)[C@@]2(Br)CCOC[C@@]12CO: 0.0
C[C@@]1(/C=N\O)[C@@]2(Br)CCOC[C@@]12CO: 0.0